Calculated proton affinities of COc1coc(Br)n1 (isolated molecules, 298.15 K, ±0.5 kcal/mol)

ion formed         atom  proton affinity (kcal/mol)
COc1coc(Br)[nH+]1  N     210.3
C[OH+]c1coc(Br)n1  O     177.6